# Computed enthalpies of homolysis (gas phase, 298.15 K, ±0.5 kcal/mol)

## O=C(O)c1cncc(-c2ccccc2)c1

bond: radicals formed | enthalpy of homolysis (kcal/mol)
C-C: O=[C]O + [c]1cncc(-c2ccccc2)c1 | 106.5
C-H: O=C(O)c1cn[c]c(-c2ccccc2)c1 + [H] | 106.8
C-H: O=C(O)c1[c]ncc(-c2ccccc2)c1 + [H] | 108.6
C-O: O=[C]c1cncc(-c2ccccc2)c1 + [OH] | 109.9
O-H: [O]C(=O)c1cncc(-c2ccccc2)c1 + [H] | 110.3
C-H: O=C(O)c1cncc(-c2[c]cccc2)c1 + [H] | 112.6
C-H: O=C(O)c1cncc(-c2c[c]ccc2)c1 + [H] | 112.9
C-H: O=C(O)c1cncc(-c2cc[c]cc2)c1 + [H] | 113.1
C-H: O=C(O)c1[c]c(-c2ccccc2)cnc1 + [H] | 113.5
C-C: O=C(O)c1c[c]cnc1 + [c]1ccccc1 | 118.9

## CC=C=CS(C)=O

C-S: [CH]=C=CC + C[S]=O | 42.1
C-S: CC=C=C[S]=O + [CH3] | 51.4
C-C: [CH3] + [CH]=C=CS(C)=O | 80.3
C-H: C[C]=C=CS(C)=O + [H] | 86.8
C-H: [CH2]C=C=CS(C)=O + [H] | 88.7
C-H: CC=C=[C]S(C)=O + [H] | 92.7
C-H: [CH2]S(=O)C=C=CC + [H] | 101.7

## CC(C)(C)c1coc(Cc2ccccc2)n1

C-C: [CH3] + C[C](C)c1coc(Cc2ccccc2)n1 | 77.1
C-H: CC(C)(C)c1coc([CH]c2ccccc2)n1 + [H] | 79.7
C-C: [CH2]c1nc(C(C)(C)C)co1 + [c]1ccccc1 | 90.4
C-C: CC(C)(C)c1co[c]n1 + [CH2]c1ccccc1 | 99.7
C-H: [CH2]C(C)(C)c1coc(Cc2ccccc2)n1 + [H] | 102.8
C-C: C[C](C)C + [c]1coc(Cc2ccccc2)n1 | 108.9
C-H: CC(C)(C)c1coc(Cc2c[c]ccc2)n1 + [H] | 112.6
C-H: CC(C)(C)c1coc(Cc2[c]cccc2)n1 + [H] | 112.8
C-H: CC(C)(C)c1coc(Cc2cc[c]cc2)n1 + [H] | 112.9
C-H: CC(C)(C)c1[c]oc(Cc2ccccc2)n1 + [H] | 120.9

## O=C1CC([N+](=O)[O-])CN1O

C-N: O=C1C[CH]CN1O + O=[N+][O-] | 57.6
N-O: O=C1CC([N+](=O)[O-])C[N]1 + [OH] | 68.7
O-H: [O]N1CC([N+](=O)[O-])CC1=O + [H] | 80.9
C-H: O=C1CC([N+](=O)[O-])[CH]N1O + [H] | 91.6
C-H: O=C1C[C]([N+](=O)[O-])CN1O + [H] | 94.7
C-H: O=C1[CH]C([N+](=O)[O-])CN1O + [H] | 95.9

## Oc1cocc1C1CC1

O-H: [O]c1cocc1C1CC1 + [H] | 79.6
C-H: Oc1cocc1[C]1CC1 + [H] | 98.3
C-H: Oc1cocc1C1[CH]C1 + [H] | 109.4
C-O: [OH] + [c]1cocc1C1CC1 | 113.3
C-H: Oc1co[c]c1C1CC1 + [H] | 119.3
C-C: Oc1[c]coc1 + [CH]1CC1 | 120.5
C-H: Oc1[c]occ1C1CC1 + [H] | 121.2

## OB(O)c1ccc2c(c1)CCCC2

C-H: OB(O)c1ccc2c(c1)CCC[CH]2 + [H] | 83.1
C-H: OB(O)c1ccc2c(c1)[CH]CCC2 + [H] | 83.8
C-H: OB(O)c1ccc2c(c1)CC[CH]C2 + [H] | 96.3
C-H: OB(O)c1ccc2c(c1)C[CH]CC2 + [H] | 96.3
C-H: OB(O)c1[c]c2c(cc1)CCCC2 + [H] | 110.4
C-H: OB(O)c1c[c]c2c(c1)CCCC2 + [H] | 111.9
C-H: OB(O)c1[c]cc2c(c1)CCCC2 + [H] | 112.6
O-H: [O]B(O)c1ccc2c(c1)CCCC2 + [H] | 112.8
C-B: O[B]O + [c]1ccc2c(c1)CCCC2 | 115.6
B-O: [OH] + O[B]c1ccc2c(c1)CCCC2 | 146.2

## COCC=C=COc1ccccc1

C-O: [CH]=C=CCOC + [O]c1ccccc1 | 55.4
C-O: C[O] + [CH2]C=C=COc1ccccc1 | 73.0
C-C: [CH2]OC + [CH]=C=COc1ccccc1 | 74.7
C-O: COCC=C=C[O] + [c]1ccccc1 | 79.4
C-H: CO[CH]C=C=COc1ccccc1 + [H] | 83.5
C-O: [CH3] + [O]CC=C=COc1ccccc1 | 85.3
C-H: COC[C]=C=COc1ccccc1 + [H] | 87.6
C-H: COCC=C=[C]Oc1ccccc1 + [H] | 96.5
C-H: [CH2]OCC=C=COc1ccccc1 + [H] | 96.7
C-H: COCC=C=COc1c[c]ccc1 + [H] | 112.8
C-H: COCC=C=COc1cc[c]cc1 + [H] | 113.4
C-H: COCC=C=COc1[c]cccc1 + [H] | 114.5

## O=C(O)C1=NCCO1

C-H: O=C(O)C1=N[CH]CO1 + [H] | 84.6
C-H: O=C(O)C1=NC[CH]O1 + [H] | 96.0
C-C: O=[C]O + [C]1=NCCO1 | 103.5
C-O: O=[C]C1=NCCO1 + [OH] | 111.4
O-H: [O]C(=O)C1=NCCO1 + [H] | 112.3